Conformers (calculated, gas phase, atoms numbered as in the SMILES, hydrogens last, from a machine-learned potential, ±0.4 kJ/mol)

**Cc1ccc(C[C@@H](N=O)[S@@](C)=O)cc1**

conformer  shape                                                                    ΔE (kJ/mol)
1          C4-C5-C6-C7 98°; C5-C6-C7-N8 174°; C6-C7-N8-O9 21°; C6-C7-S10-C11 -169°  0.0
2          C4-C5-C6-C7 95°; C5-C6-C7-N8 83°; C6-C7-N8-O9 -148°; C6-C7-S10-C11 -65°  2.9
3          C4-C5-C6-C7 77°; C5-C6-C7-N8 69°; C6-C7-N8-O9 24°; C6-C7-S10-C11 -175°   3.6

**C=CCC(=O)[C@@H](O)C1CCC1**

conformer  shape                                                                                                                       ΔE (kJ/mol)
1          C1-C2-C3-C4 124°; C2-C3-C4-O5 56°; C3-C4-C6-O7 173°; C4-C6-O7-H18 4°; C4-C6-C8-C9 -169°; hydrogen bond O7-H···O5 1.99 Å     0.0
2          C1-C2-C3-C4 -112°; C2-C3-C4-O5 131°; C3-C4-C6-O7 -180°; C4-C6-O7-H18 -1°; C4-C6-C8-C9 -63°; hydrogen bond O7-H···O5 1.97 Å  0.6
3          C1-C2-C3-C4 116°; C2-C3-C4-O5 100°; C3-C4-C6-O7 171°; C4-C6-O7-H18 5°; C4-C6-C8-C9 -63°; hydrogen bond O7-H···O5 1.98 Å     0.7
4          C1-C2-C3-C4 130°; C2-C3-C4-O5 25°; C3-C4-C6-O7 -178°; C4-C6-O7-H18 -2°; C4-C6-C8-C9 -167°; hydrogen bond O7-H···O5 1.98 Å   2.5
5          C1-C2-C3-C4 122°; C2-C3-C4-O5 106°; C3-C4-C6-O7 172°; C4-C6-O7-H18 6°; C4-C6-C8-C9 -178°; hydrogen bond O7-H···O5 1.98 Å    3.5